Bond lengths and angles (computed, gas phase, atoms numbered as in the SMILES, hydrogens last)

N/C=C/C=C/C=C/c1ccc(N)cc1:

bond: length (Å)
- N1-C2: 1.388
- C2=C3: 1.346
- C3-C4: 1.440
- C4=C5: 1.351
- C5-C6: 1.441
- C6=C7: 1.348
- C7-C8: 1.459
- C8:C9: 1.398
- C9:C10: 1.387
- C10:C11: 1.394
- C11-N12: 1.397
- C11:C13: 1.398
- C13:C14: 1.384
- C14:C8: 1.401

angle: value (degrees)
- N1-C2-C3: 125.3
- C2-C3-C4: 122.9
- C3-C4-C5: 124.6
- C4-C5-C6: 123.6
- C5-C6-C7: 123.5
- C6-C7-C8: 127.1
- C7-C8-C9: 119.3
- C7-C8-C14: 123.6
- C9-C8-C14: 117.2
- C8-C9-C10: 121.9
- C9-C10-C11: 120.3
- C10-C11-N12: 120.9
- C10-C11-C13: 118.4
- N12-C11-C13: 120.6

N/C=C/C=C/C=C\c1ccc(N)cc1:

bond: length (Å)
- N1-C2: 1.388
- C2=C3: 1.345
- C3-C4: 1.441
- C4=C5: 1.350
- C5-C6: 1.446
- C6=C7: 1.350
- C7-C8: 1.467
- C8:C9: 1.399
- C9:C10: 1.386
- C10:C11: 1.396
- C11-N12: 1.398
- C11:C13: 1.395
- C13:C14: 1.387
- C14:C8: 1.399

angle: value (degrees)
- N1-C2-C3: 125.7
- C2-C3-C4: 122.5
- C3-C4-C5: 124.6
- C4-C5-C6: 122.8
- C5-C6-C7: 127.3
- C6-C7-C8: 127.5
- C7-C8-C9: 119.6
- C7-C8-C14: 123.1
- C9-C8-C14: 117.3
- C8-C9-C10: 121.7
- C9-C10-C11: 120.4
- C10-C11-N12: 120.7
- C10-C11-C13: 118.5
- N12-C11-C13: 120.8